Reaction energies (computed, gas phase, 298.15 K, from a machine-learned potential, ±0.02 eV):

| reaction | type | reaction enthalpy (eV) | Gibbs energy of reaction (eV) |
| --- | --- | --- | --- |
| O=C(CO)NCCO + C ⇌ CCO + O=CNCCO | exchange of groups with methane | 0.400 | 0.320 |
| O=C(CO)NCCO ⇌ O=CC(=O)NCCO + [H][H] | loss of hydrogen from the alcohol | 0.908 | 0.554 |